# Calculated geometry (isolated molecules, Å, at the energy minimum)

## C[Si](C)(C)[C@@H]1CO[C@H](/C=N\O)C1, C8H17NO2Si

29
C8H17NO2Si
H 1.249 -1.863 -1.892
H -0.658 -2.064 1.924
H 2.917 -2.063 2.053
C -0.186 1.170 1.404
C 2.471 -1.087 1.854
C -0.160 -2.383 1.007
H 0.261 -3.374 1.190
H 3.276 -0.402 1.585
C -0.661 0.593 -0.823
N -3.300 2.137 -1.916
H -2.857 2.256 -3.722
O -2.324 2.135 -2.934
H -3.426 2.033 0.071
H 0.522 1.644 2.082
Si 1.193 -1.199 0.497
C -1.278 1.959 -0.505
H 2.027 -0.731 2.785
H -0.334 0.534 -1.858
H -0.768 2.735 -1.081
H -0.920 -2.488 0.232
C 0.477 0.515 0.200
H 1.288 1.169 -0.140
H 2.775 -1.122 -1.411
H -0.785 0.450 1.973
C 1.982 -1.797 -1.087
H 2.420 -2.787 -0.955
O -1.056 2.182 0.886
C -2.747 2.044 -0.771
H -1.398 -0.195 -0.648

Rotational constants (GHz): 1.478, 0.408, 0.368

## CS(=O)(=O)CNCCl, C3H8ClNO2S

16
C3H8ClNO2S
H -0.080 -2.205 2.207
H 0.726 1.048 0.728
H -1.159 -1.178 0.403
C 0.998 0.186 -2.031
H -1.035 1.219 0.900
H 1.088 -0.848 -1.715
Cl -1.180 -0.421 3.288
C -0.237 0.627 0.439
C -0.011 -1.133 2.071
S -0.457 0.876 -1.311
O -0.463 2.288 -1.545
H 0.962 -0.765 2.376
N -0.284 -0.786 0.729
H 0.849 0.248 -3.106
O -1.575 0.066 -1.700
H 1.858 0.778 -1.733

Rotational constants (GHz): 3.339, 0.647, 0.618

## CP(C)[C@@H](N)CC1CCC1, C8H18NP

28
C8H18NP
H 3.377 0.505 -2.622
H 1.068 -1.069 -3.561
C -1.617 2.184 1.176
C 0.833 -0.723 -1.329
H -1.314 -0.551 -1.383
N -0.888 -1.861 0.996
H -0.592 2.302 1.534
C 2.159 -0.113 -0.813
H 0.916 0.622 -3.044
H 0.168 -0.094 1.244
C 1.288 -0.364 -2.762
H 0.856 -1.809 -1.208
H -1.679 2.529 0.145
H -1.657 -2.234 0.451
H -0.908 0.559 3.412
C -1.899 0.207 3.119
C 2.737 -0.284 -2.235
H -1.980 -0.853 3.351
H -0.065 -2.396 0.750
H 2.019 0.941 -0.568
H 2.670 -0.604 0.013
H -0.456 0.929 -0.978
C -0.470 -0.152 -0.810
C -0.700 -0.444 0.674
H -2.270 2.818 1.776
H 3.248 -1.239 -2.339
H -2.652 0.750 3.689
P -2.195 0.445 1.325

Rotational constants (GHz): 2.243, 0.529, 0.492

## Nc1cc(C(=O)Oc2cnccn2)ccn1, C10H8N4O2

24
C10H8N4O2
O 0.354 -1.255 0.992
C -1.288 1.679 -0.396
H -4.048 -0.011 2.984
H 0.964 -2.546 -1.328
N -3.315 2.171 0.803
H -1.787 -0.543 2.108
C 4.243 -0.746 -1.317
C 2.024 -0.689 -1.010
C 4.163 -2.089 -1.642
H -0.603 1.932 -1.188
C -3.082 1.126 1.598
C 0.112 -0.313 0.290
H -2.650 3.290 -0.781
N -3.981 0.922 2.620
N 3.158 -0.030 -0.995
H -4.861 1.391 2.493
C -2.427 2.431 -0.162
C 1.920 -2.042 -1.334
N 2.997 -2.746 -1.654
H 5.047 -2.653 -1.902
C -1.961 0.297 1.452
O 0.897 0.068 -0.756
H 5.189 -0.225 -1.312
C -1.065 0.583 0.439

Rotational constants (GHz): 1.918, 0.233, 0.217